Relaxed molecules: computed positions (Å); atoms in the order of the SMILES, hydrogens last

**O=C(/C=C\[C@H](O)F)CCl**

Bonds of each atom but hydrogen, with their lengths:
O1: C2 1.217
C2: O1 1.217, C3 1.478, C8 1.516
C3: C2 1.478, C4 1.340, H10 1.081
C4: C3 1.340, C5 1.513, H11 1.083
C5: C4 1.513, O6 1.363, F7 1.395, H12 1.086
O6: C5 1.363, H13 0.972
F7: C5 1.395
C8: C2 1.516, Cl9 1.781, H14 1.084, H15 1.087
Cl9: C8 1.781

C5 [C@H]: H12, O6, F7 anticlockwise seen from C4
C3=C4 Z: C2 and C5 on the same side

15
O=C(/C=C\[C@H](O)F)CCl
O 0.419 0.270 1.544
C 0.507 -0.586 0.683
C 0.383 -0.321 -0.766
C -0.314 0.682 -1.316
C -1.136 1.735 -0.605
O -0.444 2.514 0.274
F -2.176 1.069 0.043
C 0.752 -2.024 1.095
Cl 2.288 -2.602 0.402
H 0.868 -1.036 -1.416
H -0.335 0.737 -2.397
H -1.603 2.398 -1.328
H 0.008 1.913 0.890
H 0.822 -2.079 2.175
H -0.039 -2.669 0.722

**CONC(=O)Nc1ccc(F)cc1**

Bonds of each atom but hydrogen, with their lengths:
C1: O2 1.425, H14 1.089, H15 1.086, H16 1.089
O2: C1 1.425, N3 1.411
N3: O2 1.411, C4 1.409, H17 1.012
C4: N3 1.409, O5 1.212, N6 1.358
O5: C4 1.212
N6: C4 1.358, C7 1.405, H18 1.007
C7: N6 1.405, C8 1.395, C13 1.395
C8: C7 1.395, C9 1.387, H19 1.083
C9: C8 1.387, C10 1.383, H20 1.080
C10: C9 1.383, F11 1.345, C12 1.380
F11: C10 1.345
C12: C10 1.380, C13 1.391, H21 1.080
C13: C7 1.395, C12 1.391, H22 1.077

22
CONC(=O)Nc1ccc(F)cc1
C 0.524 -1.921 -3.386
O -0.320 -2.059 -2.246
N 0.464 -2.518 -1.166
C 0.373 -1.736 0.003
O 0.721 -2.213 1.062
N -0.051 -0.466 -0.223
C -0.171 0.573 0.715
C -0.776 1.753 0.282
C -0.916 2.835 1.138
C -0.442 2.719 2.432
F -0.572 3.764 3.268
C 0.159 1.562 2.885
C 0.298 0.478 2.025
H 0.947 -2.884 -3.667
H -0.117 -1.551 -4.181
H 1.327 -1.213 -3.184
H 0.213 -3.475 -0.954
H -0.416 -0.301 -1.147
H -1.141 1.827 -0.735
H -1.382 3.754 0.813
H 0.515 1.509 3.903
H 0.761 -0.434 2.363